# Acidities, calculated (gas phase, 298.15 K, from a machine-learned potential, ±2 kJ/mol)

## C#CC1CCC(OC)CC1

ion formed: atom, deprotonation enthalpy (kJ/mol)
[C-]#CC1CCC(OC)CC1: C, 1581

## C#CC1CCC(S(C)(=O)=O)CC1

C#CC1CCC(S([CH2-])(=O)=O)CC1: C, 1522
C#CC1CC[C-](S(C)(=O)=O)CC1: C, 1530
[C-]#CC1CCC(S(C)(=O)=O)CC1: C, 1538

## C=CC1CCC(C(=O)OC)CC1

C=CC1CC[C-](C(=O)OC)CC1: C, 1547